Isomers (calculated, gas phase, 298.15 K):

**C4H3F3N4O3 (±3 kJ/mol)**

isomer	ΔH relative to the lowest isomer listed (kJ/mol)
COC(=O)n1nnc(OC(F)(F)F)n1	0.0
O=C(O)CN(c1nnon1)C(F)(F)F	65.4

**C7H13NO4S (±2 kJ/mol)**

isomer	ΔH relative to the lowest isomer listed (kJ/mol)
CS(=O)(=O)COC(=O)[C@H](N)C1CC1	119.7
CO[C@H]1CCN(S(C)(=O)=O)C(=O)C1	45.8
CN(C)C(=O)CCC(=O)S(C)(=O)=O	48.5
CC(C)CC(=O)O/N=C/S(C)(=O)=O	195.8
CC(=O)O[C@H]1CCN(S(C)(=O)=O)C1	0.0

**C9H13F3O3 (±1 kJ/mol)**

isomer	ΔH relative to the lowest isomer listed (kJ/mol)
CC(C)(C)[C@H](O)/C=C\C(=O)OC(F)(F)F	5.9
CC(C)(C)[C@H](O)/C=C/C(=O)OC(F)(F)F	0.0

**C10H12O3S (±1 kJ/mol)**

isomer	ΔH relative to the lowest isomer listed (kJ/mol)
CS(=O)(=O)/C=C\OCc1ccccc1	12.4
CS(=O)(=O)/C=C/OCc1ccccc1	0.0